**Computed enthalpies of homolysis of COC(=O)CNC(=O)NCC(=O)OC (isolated molecules, 298.15 K, some bonds left out, from a machine-learned potential, ±0.03 eV)**

bond	radicals formed	enthalpy of homolysis (eV)
C-H	COC(=O)[CH]NC(=O)NCC(=O)OC + [H]	3.607
C-C	CO[C]=O + [CH2]NC(=O)NCC(=O)OC	3.797
C-N	[CH2]C(=O)OC + COC(=O)CNC([NH])=O	3.800
C-N	COC(=O)C[NH] + COC(=O)CN[C]=O	4.122
C-H	[CH2]OC(=O)CNC(=O)NCC(=O)OC + [H]	4.331
C-O	C[O] + COC(=O)CNC(=O)NC[C]=O	4.380
N-H	COC(=O)C[N]C(=O)NCC(=O)OC + [H]	4.566